## Reaction enthalpies from bond strengths, computed (gas phase, 298.15 K, bond dissociation enthalpies in kJ/mol, ±1.9 kJ/mol)

FC#Cc1nnno1 + hydrogen, [H][H] → C#Cc1nnno1 + hydrogen fluoride, F
Broken: C-F in FC#Cc1nnno1 549.1, H-H in hydrogen, [H][H] 435.4
Formed: C-H in C#Cc1nnno1 566.1, F-H in hydrogen fluoride, F 570.3
ΔH = 984.5 - 1136.4 = -151.9 kJ/mol